Calculated bond dissociation enthalpies (isolated molecules, 298.15 K, some bonds left out, ±0.02 eV)

COCC(=O)C=CCN:

| bond | radicals formed | bond dissociation enthalpy (eV) |
| --- | --- | --- |
| C-N | [CH2]C=CC(=O)COC + amino radical, [NH2] | 2.935 |
| C-H | COCC(=O)C=C[CH]N + hydrogen atom, [H] | 3.102 |
| C-O | methoxy radical, C[O] + [CH2]C(=O)C=CCN | 3.374 |
| C-C | [CH2]OC + NCC=C[C]=O | 3.390 |
| C-O | methyl radical, [CH3] + NCC=CC(=O)C[O] | 3.593 |
| C-H | CO[CH]C(=O)C=CCN + hydrogen atom, [H] | 3.627 |
| C-C | [CH]=CC(=O)COC + [CH2]N | 4.108 |
| C-H | [CH2]OCC(=O)C=CCN + hydrogen atom, [H] | 4.182 |
| C-C | COC[C]=O + [CH]=CCN | 4.192 |
| N-H | COCC(=O)C=CC[NH] + hydrogen atom, [H] | 4.363 |
| C-H | COCC(=O)C=[C]CN + hydrogen atom, [H] | 4.673 |
| C-H | COCC(=O)[C]=CCN + hydrogen atom, [H] | 4.737 |

COCC=CC(C)=O:

| bond | radicals formed | bond dissociation enthalpy (eV) |
| --- | --- | --- |
| C-O | methoxy radical, C[O] + [CH2]C=CC(C)=O | 2.949 |
| C-H | CO[CH]C=CC(C)=O + hydrogen atom, [H] | 3.322 |
| C-C | COCC=C[C]=O + methyl radical, [CH3] | 3.646 |
| C-O | methyl radical, [CH3] + CC(=O)C=CC[O] | 3.652 |
| C-H | [CH2]C(=O)C=CCOC + hydrogen atom, [H] | 4.155 |
| C-H | [CH2]OCC=CC(C)=O + hydrogen atom, [H] | 4.193 |
| C-C | [CH]=CCOC + acetyl radical, C[C]=O | 4.198 |
| C-C | [CH2]OC + [CH]=CC(C)=O | 4.230 |
| C-H | COC[C]=CC(C)=O + hydrogen atom, [H] | 4.736 |
| C-H | COCC=[C]C(C)=O + hydrogen atom, [H] | 4.771 |

COCCC(=O)C=CO:

| bond | radicals formed | bond dissociation enthalpy (eV) |
| --- | --- | --- |
| C-C | [CH2]OC + [CH2]C(=O)C=CO | 3.494 |
| C-O | methyl radical, [CH3] + [O]CCC(=O)C=CO | 3.650 |
| C-O | methoxy radical, C[O] + [CH2]CC(=O)C=CO | 3.707 |
| C-C | [CH2]COC + O=[C]C=CO | 3.846 |
| C-H | COC[CH]C(=O)C=CO + hydrogen atom, [H] | 3.994 |
| O-H | COCCC(=O)C=C[O] + hydrogen atom, [H] | 4.079 |
| C-H | CO[CH]CC(=O)C=CO + hydrogen atom, [H] | 4.100 |
| C-H | [CH2]OCCC(=O)C=CO + hydrogen atom, [H] | 4.182 |
| C-C | COCC[C]=O + [CH]=CO | 4.675 |
| C-H | COCCC(=O)[C]=CO + hydrogen atom, [H] | 5.042 |
| C-O | [CH]=CC(=O)CCOC + hydroxyl radical, [OH] | 5.172 |

CSC=CC(C)=O:

| bond | radicals formed | bond dissociation enthalpy (eV) |
| --- | --- | --- |
| C-S | methyl radical, [CH3] + CC(=O)C=C[S] | 2.869 |
| C-C | CSC=C[C]=O + methyl radical, [CH3] | 3.641 |
| C-S | C[S] + [CH]=CC(C)=O | 3.743 |
| C-H | [CH2]SC=CC(C)=O + hydrogen atom, [H] | 4.090 |
| C-H | [CH2]C(=O)C=CSC + hydrogen atom, [H] | 4.161 |
| C-C | [CH]=CSC + acetyl radical, C[C]=O | 4.242 |
| C-H | CS[C]=CC(C)=O + hydrogen atom, [H] | 4.514 |
| C-H | CSC=[C]C(C)=O + hydrogen atom, [H] | 4.853 |

N#CCC(=O)C=CO:

| bond | radicals formed | bond dissociation enthalpy (eV) |
| --- | --- | --- |
| C-C | [CH2]C#N + O=[C]C=CO | 3.427 |
| C-H | N#C[CH]C(=O)C=CO + hydrogen atom, [H] | 3.868 |
| O-H | N#CCC(=O)C=C[O] + hydrogen atom, [H] | 4.153 |
| C-C | N#CC[C]=O + [CH]=CO | 4.773 |
| C-C | [C]#N + [CH2]C(=O)C=CO | 4.864 |
| C-H | N#CCC(=O)[C]=CO + hydrogen atom, [H] | 5.094 |
| C-O | [CH]=CC(=O)CC#N + hydroxyl radical, [OH] | 5.211 |

NC=CC(=O)CCO:

| bond | radicals formed | bond dissociation enthalpy (eV) |
| --- | --- | --- |
| C-C | [CH2]C(=O)C=CN + [CH2]O | 3.620 |
| C-C | NC=C[C]=O + [CH2]CO | 3.847 |
| C-H | NC=CC(=O)[CH]CO + hydrogen atom, [H] | 4.047 |
| C-H | NC=CC(=O)C[CH]O + hydrogen atom, [H] | 4.085 |
| C-O | [CH2]CC(=O)C=CN + hydroxyl radical, [OH] | 4.193 |
| N-H | [NH]C=CC(=O)CCO + hydrogen atom, [H] | 4.225 |
| O-H | NC=CC(=O)CC[O] + hydrogen atom, [H] | 4.683 |
| C-C | [CH]=CN + O=[C]CCO | 4.705 |
| C-H | N[C]=CC(=O)CCO + hydrogen atom, [H] | 4.733 |
| C-N | amino radical, [NH2] + [CH]=CC(=O)CCO | 4.875 |
| C-H | NC=[C]C(=O)CCO + hydrogen atom, [H] | 5.013 |